**Deprotonation enthalpies, calculated (isolated molecules, 298.15 K, ±2 kJ/mol)**

c1nncn1CSC1CCNC2OCCCCC21:

ion formed: atom; deprotonation enthalpy (kJ/mol)
c1nncn1CSC1CC[N-]C2OCCCCC21: N; 1555

O=C(C=CCS)CS:

O=C(C=CC[S-])CS: S; 1415
O=C(C=CCS)C[S-]: S; 1420
O=C(C=CCS)[CH-]S: C; 1440

COC(=O)c1cccc(C(=O)CC(C)=O)c1:

COC(=O)c1cccc(C(=O)[CH-]C(C)=O)c1: C; 1399
[CH2-]C(=O)CC(=O)c1cccc(C(=O)OC)c1: C; 1479

C=CCCOC(=O)C=CNC(C)=O:

C=CCCOC(=O)C=C[N-]C(C)=O: N; 1442
C=CCCOC(=O)C=CNC([CH2-])=O: C; 1500